## Geometry and vibrations, computed (gas phase, Å, at the energy minimum)

### NC(=O)CCO[C@@]1(C(=O)O)C[C@@H]2NCCCC[C@H]2CN1, C13H23N3O4

43
C13H23N3O4
N 1.343 -2.958 -3.505
C 1.287 -3.909 -2.547
O 0.952 -5.059 -2.774
C 1.720 -3.522 -1.142
C 2.103 -2.084 -0.885
O 0.929 -1.293 -1.010
C 1.120 0.102 -0.961
C 1.921 0.580 -2.187
O 1.948 -0.013 -3.232
O 2.542 1.748 -2.013
C -0.280 0.709 -1.059
C -1.088 0.457 0.212
N -2.456 0.932 0.032
C -2.825 2.234 0.571
C -3.171 2.238 2.061
C -1.990 2.081 3.013
C -1.081 0.888 2.728
C -0.322 1.026 1.410
C 1.039 0.348 1.468
N 1.786 0.594 0.230
H 1.021 -3.229 -4.417
H 1.444 -1.974 -3.306
H 0.909 -3.808 -0.474
H 2.566 -4.167 -0.900
H 2.869 -1.747 -1.591
H 2.510 -1.999 0.128
H 2.414 1.980 -1.076
H -0.783 0.261 -1.913
H -0.200 1.784 -1.234
H -1.146 -0.626 0.350
H -3.112 0.237 0.353
H -3.696 2.584 0.014
H -2.024 2.945 0.358
H -3.691 3.169 2.300
H -3.890 1.431 2.235
H -1.380 2.988 2.976
H -2.371 2.008 4.033
H -0.362 0.803 3.548
H -1.659 -0.041 2.728
H -0.131 2.090 1.229
H 1.626 0.755 2.291
H 0.900 -0.726 1.650
H 2.710 0.183 0.304

Harmonic vibrations (cm^-1): 26, 43, 54, 70, 88, 101, 120, 144, 150, 193, 208, 230, 248, 281, 294, 311, 323, 335, 353, 370, 394, 424, 477, 479, 507, 509, 518, 536, 540, 555, 575, 622, 689, 700, 709, 742, 770, 797, 798, 815, 820, 849, 862, 888, 912, 943, 953, 976, 1006, 1013, 1024, 1038, 1062, 1074, 1091, 1105, 1118, 1122, 1137, 1144, 1148, 1156, 1195, 1204, 1233, 1235, 1251, 1253, 1262, 1274, 1290, 1294, 1314, 1324, 1336, 1348, 1362, 1379, 1380, 1388, 1391, 1400, 1408, 1410, 1422, 1428, 1432, 1455, 1480, 1481, 1492, 1496, 1499, 1504, 1510, 1517, 1528, 1660, 1754, 1836, 2986, 3000, 3009, 3010, 3016, 3018, 3036, 3040, 3044, 3054, 3056, 3061, 3069, 3071, 3079, 3085, 3115, 3127, 3504, 3535, 3562, 3609, 3692
Zero-point energy: 985 kJ/mol
Entropy at 298.15 K (vibrations below 60 cm^-1 counted as 60): 584.9 J/(mol K)
Rotational constants (GHz): 0.570, 0.187, 0.171

### NCc1ccccc1C[C@@H](Cc1nnn[nH]1)C(=O)N[C@@H]1CCCS1, C16H22N6OS

46
C16H22N6OS
N 1.441 1.652 0.600
C 1.531 1.373 2.044
C 2.053 -0.014 2.321
C 3.365 -0.145 2.777
C 3.908 -1.387 3.082
C 3.123 -2.524 2.952
C 1.813 -2.406 2.503
C 1.266 -1.168 2.164
C -0.132 -1.102 1.612
C -0.170 -1.308 0.077
C -0.218 -2.792 -0.284
C -0.161 -3.045 -1.748
N 0.848 -3.556 -2.421
N 0.450 -3.589 -3.722
N -0.745 -3.121 -3.851
N -1.145 -2.778 -2.618
C -1.363 -0.558 -0.497
O -2.421 -1.107 -0.800
N -1.144 0.765 -0.617
C -2.175 1.691 -1.000
C -2.066 2.189 -2.439
C -2.813 3.510 -2.500
C -2.273 4.349 -1.347
S -2.083 3.196 0.051
H 2.349 1.504 0.175
H 1.213 2.632 0.468
H 2.181 2.086 2.558
H 0.531 1.497 2.463
H 3.966 0.747 2.906
H 4.928 -1.462 3.431
H 3.522 -3.496 3.204
H 1.198 -3.292 2.421
H -0.755 -1.866 2.081
H -0.581 -0.139 1.850
H 0.733 -0.864 -0.345
H -1.132 -3.224 0.124
H 0.636 -3.299 0.160
H -2.031 -2.335 -2.423
H -0.236 1.120 -0.311
H -3.130 1.197 -0.837
H -1.010 2.344 -2.673
H -2.460 1.440 -3.125
H -2.675 4.018 -3.454
H -3.881 3.339 -2.359
H -2.950 5.146 -1.052
H -1.306 4.782 -1.597

Harmonic vibrations (cm^-1): 12, 28, 33, 36, 43, 64, 67, 82, 100, 122, 131, 147, 170, 194, 207, 230, 256, 278, 287, 337, 339, 346, 375, 398, 409, 421, 470, 488, 505, 522, 560, 580, 612, 660, 675, 701, 712, 722, 739, 766, 769, 775, 788, 803, 823, 862, 866, 885, 894, 897, 915, 922, 926, 970, 988, 1004, 1005, 1011, 1018, 1040, 1051, 1056, 1064, 1070, 1076, 1084, 1088, 1114, 1130, 1135, 1155, 1177, 1179, 1190, 1196, 1213, 1231, 1236, 1252, 1262, 1279, 1285, 1293, 1298, 1304, 1330, 1336, 1341, 1347, 1357, 1362, 1379, 1397, 1417, 1430, 1470, 1479, 1488, 1488, 1491, 1495, 1507, 1530, 1533, 1589, 1608, 1626, 1646, 1655, 1714, 3022, 3042, 3049, 3052, 3062, 3066, 3072, 3074, 3097, 3105, 3106, 3113, 3130, 3131, 3168, 3174, 3194, 3208, 3341, 3470, 3558, 3592
Zero-point energy: 1006 kJ/mol
Entropy at 298.15 K (vibrations below 60 cm^-1 counted as 60): 657.9 J/(mol K)
Rotational constants (GHz): 0.233, 0.172, 0.110

### C[Si](C)(C)[C@@H]1CC[C@H]2[C@@H]1CN2C(=O)O, C10H19NO2Si

33
C10H19NO2Si
C -0.927 -2.349 1.013
Si 0.465 -1.980 -0.183
C 2.007 -2.850 0.418
C 0.002 -2.602 -1.884
C 0.871 -0.145 -0.309
C 1.185 0.589 1.008
C 1.263 2.061 0.589
C 0.139 2.210 -0.421
C -0.127 0.783 -1.009
C -1.560 0.872 -0.418
N -1.201 2.155 0.177
C -2.054 3.153 0.472
O -3.253 3.041 0.599
O -1.393 4.329 0.633
H -0.948 -3.420 1.223
H -0.797 -1.832 1.965
H -1.904 -2.078 0.612
H 1.855 -3.930 0.455
H 2.279 -2.520 1.421
H 2.855 -2.655 -0.240
H 0.805 -2.422 -2.602
H -0.895 -2.104 -2.256
H -0.197 -3.675 -1.871
H 1.789 -0.114 -0.914
H 2.100 0.234 1.480
H 0.370 0.455 1.724
H 2.217 2.254 0.092
H 1.158 2.764 1.415
H 0.263 3.038 -1.118
H -0.107 0.696 -2.092
H -2.357 0.958 -1.157
H -1.829 0.115 0.317
H -2.074 4.969 0.863

Harmonic vibrations (cm^-1): 16, 39, 75, 82, 118, 144, 153, 158, 169, 177, 191, 199, 216, 231, 244, 307, 349, 374, 456, 531, 547, 582, 620, 632, 677, 696, 701, 708, 738, 761, 780, 784, 828, 857, 860, 863, 869, 886, 930, 948, 973, 994, 1036, 1057, 1107, 1118, 1121, 1173, 1192, 1214, 1231, 1245, 1268, 1278, 1288, 1289, 1296, 1299, 1320, 1329, 1341, 1356, 1368, 1460, 1460, 1462, 1471, 1474, 1478, 1480, 1484, 1500, 1525, 1795, 2972, 3024, 3025, 3027, 3039, 3043, 3059, 3093, 3100, 3104, 3105, 3108, 3108, 3110, 3112, 3112, 3117, 3125, 3812
Zero-point energy: 737 kJ/mol
Entropy at 298.15 K (vibrations below 60 cm^-1 counted as 60): 536.6 J/(mol K)
Rotational constants (GHz): 1.248, 0.337, 0.307

### CN[C@@H]1CC[C@@H](SC)C[C@H]1/N=N/c1nccs1, C11H18N4S2

35
C11H18N4S2
C 1.665 2.492 -0.829
N 1.983 1.570 0.254
C 0.829 0.925 0.863
C 1.099 0.675 2.342
C -0.064 -0.029 3.031
C -0.393 -1.343 2.333
S -1.714 -2.280 3.150
C -3.139 -1.199 2.930
C -0.656 -1.119 0.849
C 0.528 -0.414 0.185
N 0.160 -0.185 -1.207
N 0.760 -0.938 -2.000
C 0.387 -0.709 -3.339
N 0.893 -1.407 -4.311
C 0.380 -0.980 -5.506
C -0.513 0.049 -5.431
S -0.749 0.521 -3.802
H 0.910 3.239 -0.551
H 1.287 1.947 -1.691
H 2.573 3.010 -1.132
H 2.491 2.072 0.970
H -0.071 1.554 0.770
H 2.007 0.071 2.430
H 1.298 1.630 2.832
H -0.942 0.622 3.008
H 0.168 -0.219 4.079
H 0.464 -2.015 2.436
H -2.989 -0.232 3.403
H -3.968 -1.700 3.423
H -3.388 -1.069 1.880
H -0.836 -2.072 0.351
H -1.548 -0.502 0.714
H 1.422 -1.042 0.222
H 0.698 -1.460 -6.417
H -1.033 0.535 -6.238

Harmonic vibrations (cm^-1): 24, 33, 42, 54, 66, 88, 117, 129, 166, 178, 201, 219, 233, 249, 277, 321, 332, 352, 372, 444, 462, 477, 486, 535, 556, 572, 641, 684, 719, 727, 745, 756, 777, 787, 844, 878, 894, 910, 937, 948, 972, 981, 1000, 1020, 1062, 1081, 1094, 1108, 1124, 1128, 1143, 1164, 1176, 1186, 1223, 1227, 1251, 1270, 1288, 1304, 1320, 1341, 1347, 1357, 1360, 1370, 1383, 1388, 1404, 1446, 1464, 1479, 1488, 1491, 1495, 1497, 1504, 1506, 1530, 1536, 1566, 2939, 2974, 3022, 3028, 3036, 3041, 3048, 3050, 3071, 3092, 3096, 3100, 3136, 3138, 3144, 3233, 3259, 3534
Zero-point energy: 761 kJ/mol
Entropy at 298.15 K (vibrations below 60 cm^-1 counted as 60): 571.8 J/(mol K)
Rotational constants (GHz): 0.633, 0.189, 0.161